Enthalpies of isomers (calculated, isolated molecules, 298.15 K)

C2H6N2O4S2 (±0.02 eV)

isomer: relative enthalpy (eV)
- O=[N+]([O-])CNS(=O)(=O)CS: 0.000
- O=[N+]([O-])CS(=O)(=O)NCS: 0.349

C3H5BBrNO2 (±0.008 eV)

- OB(O)/C=C/C=N/Br: 0.000
- OB(O)/C=C\C=N\Br: 0.043
- OB(O)/C=C/C=N\Br: 0.052
- OB(O)/C=C\C=N/Br: 0.107